## Reaction enthalpies from bond strengths, computed (gas phase, 298.15 K, bond dissociation enthalpies in kcal/mol, ±0.5 kcal/mol)

CC(=O)Nc1cc(Cl)cnn1 + [H][H] -> C + O=CNc1cc(Cl)cnn1: ΔH -6.0 kcal/mol
  broken: C-C in CC(=O)Nc1cc(Cl)cnn1 89.8, H-H in [H][H] 104.1
  formed: C-H in C 104.7, C-H in O=CNc1cc(Cl)cnn1 95.2